## Computed conformers of N#CC[C@H](O)/C=C/Cl (gas phase, atoms numbered as in the SMILES, hydrogens last, ±0.1 kcal/mol)

conformer	shape	relative energy (kcal/mol)
1	C2-C3-C4-O5 -60°; C3-C4-O5-H12 64°; C3-C4-C6-C7 121°	0.00
2	C2-C3-C4-O5 -174°; C3-C4-O5-H12 -174°; C3-C4-C6-C7 -119°	0.29
3	C2-C3-C4-O5 63°; C3-C4-O5-H12 -68°; C3-C4-C6-C7 -122°	0.83
4	C2-C3-C4-O5 -67°; C3-C4-O5-H12 162°; C3-C4-C6-C7 110°	1.34
5	C2-C3-C4-O5 63°; C3-C4-O5-H12 179°; C3-C4-C6-C7 101°	1.58